A distorted molecule, computed positions (Å), displacements from the relaxed shape (Å), forces (eV/Å, ±0.009) and work on the way back, half of force times distance (eV). Atoms in the order of the SMILES, hydrogens last

# C[S@](=O)[C@@H](N)Cc1ccncc1

atom	x (Å)	y (Å)	z (Å)	dx (Å)	dy (Å)	dz (Å)	Fx (eV/Å)	Fy (eV/Å)	Fz (eV/Å)	work (eV)
C1	-0.80	-2.96	-0.76	0.06	0.01	0.02	-3.17	0.21	-1.61	0.11
S2	-1.26	-1.27	-0.31	-0.01	0.01	0.00	0.37	-0.24	-0.23	0.00
O3	-2.48	-0.93	-1.07	0.01	-0.03	-0.03	-0.22	-0.07	-0.01	0.00
C4	0.08	-0.45	-1.28	-0.02	-0.01	0.01	1.15	-0.35	-0.22	0.01
N5	-0.08	-0.58	-2.72	0.02	0.00	-0.02	-1.60	-0.69	-0.01	0.02
C6	0.07	1.01	-0.89	0.01	-0.03	0.01	-0.71	0.82	0.17	0.02
C7	0.40	1.28	0.57	0.02	0.00	0.03	-0.62	-0.28	-0.37	0.01
C8	1.71	1.19	1.06	0.02	-0.01	0.05	-1.39	-0.16	-2.77	0.08
C9	1.94	1.39	2.35	-0.01	-0.02	0.00	0.88	0.05	0.78	0.00
N10	1.02	1.66	3.24	0.01	-0.02	-0.02	-1.15	0.60	2.07	0.03
C11	-0.24	1.77	2.86	0.01	0.01	0.05	-0.84	-0.31	-1.64	0.05
C12	-0.60	1.56	1.48	0.01	-0.01	0.00	-0.11	0.40	1.37	0.00
H13	0.13	-3.23	-0.40	0.01	0.01	0.00	1.83	-0.52	0.72	-0.01
H14	-1.62	-3.59	-0.35	0.00	0.01	-0.01	0.66	0.24	-0.07	0.00
H15	-0.90	-3.05	-1.88	0.00	0.01	-0.01	0.34	0.10	1.04	0.00
H16	1.05	-0.90	-0.98	0.01	0.00	0.00	-0.52	0.05	-0.05	0.00
H17	0.10	-1.57	-3.00	-0.01	-0.05	0.02	-0.19	1.01	0.20	0.02
H18	-1.11	-0.40	-2.94	-0.04	-0.01	-0.02	1.62	-0.30	0.35	0.03
H19	-0.95	1.39	-1.16	-0.02	-0.03	-0.01	0.74	-0.06	0.34	0.01
H20	0.78	1.52	-1.54	0.00	-0.02	0.01	0.03	0.00	0.00	0.00
H21	2.47	1.01	0.33	-0.04	0.02	0.01	0.72	-0.17	-0.13	0.02
H22	2.94	1.36	2.70	-0.03	0.01	-0.03	1.00	-0.07	0.56	0.02
H23	-1.04	2.01	3.59	-0.04	0.03	0.04	0.88	-0.20	-0.43	0.03
H24	-1.65	1.65	1.20	-0.01	0.01	0.02	0.28	-0.07	-0.07	0.00

Sum of the work: 0.47 eV. Energy above the relaxed shape: 0.45 eV